# Conformers, calculated (isolated molecules, atoms numbered as in the SMILES, hydrogens last, from a machine-learned potential, ±0.4 kJ/mol)

## Cc1ccncc1S[C@](O)(C=O)n1ncnc1N(C)C

| conformer | shape | ΔE (kJ/mol) |
| --- | --- | --- |
| 1 | C6-C7-S8-C9 93°; C7-S8-C9-O10 41°; S8-C9-O10-H27 -109°; S8-C9-C11-O12 113°; S8-C9-N13-N14 112°; hydrogen bond O10-H···O12 1.93 Å | 0.00 |
| 2 | C6-C7-S8-C9 -73°; C7-S8-C9-O10 -164°; S8-C9-O10-H27 -103°; S8-C9-C11-O12 104°; S8-C9-N13-N14 -37°; hydrogen bond O10-H···O12 1.96 Å | 2.97 |
| 3 | C6-C7-S8-C9 -70°; C7-S8-C9-O10 60°; S8-C9-O10-H27 77°; S8-C9-C11-O12 3°; S8-C9-N13-N14 -85°; hydrogen bond O10-H···N14 2.15 Å | 8.85 |
| 4 | C6-C7-S8-C9 -85°; C7-S8-C9-O10 -172°; S8-C9-O10-H27 80°; S8-C9-C11-O12 6°; S8-C9-N13-N14 -77°; hydrogen bond O10-H···N14 2.20 Å | 12.71 |
| 5 | C6-C7-S8-C9 -76°; C7-S8-C9-O10 53°; S8-C9-O10-H27 162°; S8-C9-C11-O12 -122°; S8-C9-N13-N14 27° | 15.77 |

## ClCC[SiH2]Cl

| conformer | shape | ΔE (kJ/mol) |
| --- | --- | --- |
| 1 | Cl1-C2-C3-Si4 -178°; C2-C3-Si4-Cl5 -61° | 0.00 |
| 2 | Cl1-C2-C3-Si4 -61°; C2-C3-Si4-Cl5 -50° | 0.45 |
| 3 | Cl1-C2-C3-Si4 55°; C2-C3-Si4-Cl5 157° | 1.92 |
| 4 | Cl1-C2-C3-Si4 180°; C2-C3-Si4-Cl5 179° | 3.16 |
| 5 | Cl1-C2-C3-Si4 59°; C2-C3-Si4-Cl5 -94° | 6.89 |